Conformers, computed (isolated molecules, atoms numbered as in the SMILES, hydrogens last, from a machine-learned potential, ±0.004 eV)

CN(CC(F)F)c1cccnc1[C@@H](N)CCN1CCCC1

conformer  shape                                                                                            ΔE (eV)
1          C1-N2-C3-C4 168°; N2-C3-C4-F5 -162°; C1-N2-C7-C8 74°; N11-C12-C13-N14 -75°; C12-C13-N14-H32 54°  0.000
2          C1-N2-C3-C4 86°; N2-C3-C4-F5 173°; C1-N2-C7-C8 94°; N11-C12-C13-N14 -45°; C12-C13-N14-H32 50°    0.091
3          C1-N2-C3-C4 87°; N2-C3-C4-F5 -66°; C1-N2-C7-C8 35°; N11-C12-C13-N14 114°; C12-C13-N14-H32 -55°   0.109
4          C1-N2-C3-C4 166°; N2-C3-C4-F5 171°; C1-N2-C7-C8 105°; N11-C12-C13-N14 -54°; C12-C13-N14-H32 52°  0.140
5          C1-N2-C3-C4 99°; N2-C3-C4-F5 70°; C1-N2-C7-C8 -94°; N11-C12-C13-N14 -73°; C12-C13-N14-H32 174°   0.201

CN(CC(F)F)c1nc(B(O)O)n[nH]1

conformer  shape                                                                                        ΔE (eV)
1          C1-N2-C3-C4 80°; N2-C3-C4-F5 -61°; C1-N2-C7-N8 -166°; N8-C9-B10-O11 180°; C9-B10-O11-H21 0°  0.000
2          C1-N2-C3-C4 78°; N2-C3-C4-F5 -69°; C1-N2-C7-N8 9°; N8-C9-B10-O11 179°; C9-B10-O11-H21 0°     0.106
3          C1-N2-C3-C4 112°; N2-C3-C4-F5 62°; C1-N2-C7-N8 0°; N8-C9-B10-O11 179°; C9-B10-O11-H21 0°     0.135
4          C1-N2-C3-C4 -117°; N2-C3-C4-F5 -69°; C1-N2-C7-N8 4°; N8-C9-B10-O11 2°; C9-B10-O11-H21 -180°  0.380

CN(CC(N)=O)[C@@H]1CCCOCO1

conformer  shape                                                                     ΔE (eV)
1          C1-N2-C3-C4 -161°; N2-C3-C4-N5 31°; C3-C4-N5-H19 -9°; C1-N2-C7-C8 61°     0.000
2          C1-N2-C3-C4 -79°; N2-C3-C4-N5 -25°; C3-C4-N5-H19 1°; C1-N2-C7-C8 -74°     0.078
3          C1-N2-C3-C4 -143°; N2-C3-C4-N5 24°; C3-C4-N5-H19 -12°; C1-N2-C7-C8 -179°  0.093
4          C1-N2-C3-C4 -79°; N2-C3-C4-N5 -24°; C3-C4-N5-H19 5°; C1-N2-C7-C8 63°      0.105
5          C1-N2-C3-C4 -79°; N2-C3-C4-N5 -24°; C3-C4-N5-H19 -179°; C1-N2-C7-C8 61°   0.105

CN(CC(N)=O)CC(=O)N[C@@H]1C[C@H](C[C@@]2(CO)CCCN2)CN1

conformer  shape                                                                                                                                                         ΔE (eV)
1          C1-N2-C3-C4 63°; N2-C3-C4-N5 -106°; C3-C4-N5-H29 179°; C1-N2-C7-C8 176°; N2-C7-C8-O9 -79°; hydrogen bond N10-H···O6 2.00 Å; hydrogen bond O17-H···N21 2.25 Å  0.000
2          C1-N2-C3-C4 -175°; N2-C3-C4-N5 55°; C3-C4-N5-H29 -16°; C1-N2-C7-C8 -62°; N2-C7-C8-O9 90°; hydrogen bond N10-H···O6 2.24 Å                                     0.053
3          C1-N2-C3-C4 63°; N2-C3-C4-N5 -164°; C3-C4-N5-H29 -4°; C1-N2-C7-C8 81°; N2-C7-C8-O9 -162°; hydrogen bond N10-H···N2 2.17 Å                                     0.115
4          C1-N2-C3-C4 -163°; N2-C3-C4-N5 22°; C3-C4-N5-H29 -5°; C1-N2-C7-C8 81°; N2-C7-C8-O9 -162°; hydrogen bond N23-H···N21 2.18 Å                                    0.133

CN(CC(N)=O)CC(=O)N[C@@H]1C[C@H](C[C@]2(CO)CCCN2)CN1

conformer  shape                                                                                                                                                          ΔE (eV)
1          C1-N2-C3-C4 160°; N2-C3-C4-N5 102°; C3-C4-N5-H29 -13°; C1-N2-C7-C8 -159°; N2-C7-C8-O9 -149°; hydrogen bond N21-H···O6 2.25 Å; hydrogen bond N23-H···O6 2.08 Å  0.000
2          C1-N2-C3-C4 165°; N2-C3-C4-N5 -25°; C3-C4-N5-H29 -180°; C1-N2-C7-C8 -79°; N2-C7-C8-O9 162°; hydrogen bond N10-H···N2 2.21 Å; hydrogen bond O17-H···N21 2.22 Å  0.058
3          C1-N2-C3-C4 -152°; N2-C3-C4-N5 26°; C3-C4-N5-H29 -18°; C1-N2-C7-C8 165°; N2-C7-C8-O9 -66°; hydrogen bond N5-H···N21 2.06 Å; hydrogen bond N23-H···O9 2.14 Å    0.077
4          C1-N2-C3-C4 63°; N2-C3-C4-N5 -166°; C3-C4-N5-H29 -173°; C1-N2-C7-C8 77°; N2-C7-C8-O9 -154°; hydrogen bond N21-H···O17 2.28 Å                                   0.187

CN(CC(N)=O)Cc1cc(Oc2ccc3ncsc3c2)ncc1F

conformer  shape                                                                                      ΔE (eV)
1          C1-N2-C3-C4 81°; N2-C3-C4-N5 17°; C3-C4-N5-H30 173°; C1-N2-C7-C8 -164°; N2-C7-C8-C9 10°    0.000
2          C1-N2-C3-C4 78°; N2-C3-C4-N5 26°; C3-C4-N5-H30 -1°; C1-N2-C7-C8 -70°; N2-C7-C8-C9 113°     0.078
3          C1-N2-C3-C4 76°; N2-C3-C4-N5 25°; C3-C4-N5-H30 179°; C1-N2-C7-C8 -68°; N2-C7-C8-C9 -59°    0.088
4          C1-N2-C3-C4 -76°; N2-C3-C4-N5 -26°; C3-C4-N5-H30 -178°; C1-N2-C7-C8 -63°; N2-C7-C8-C9 89°  0.105
5          C1-N2-C3-C4 78°; N2-C3-C4-N5 27°; C3-C4-N5-H30 177°; C1-N2-C7-C8 -68°; N2-C7-C8-C9 112°    0.138